**Tautomers (computed, gas phase, 298.15 K, ±1.2 to 3 kJ/mol)**

tautomer A: tautomer B; ΔH (A to B) (kJ/mol); ΔG (A to B) (kJ/mol); B at equilibrium (%)
CCCCC=C(C)O: CCCCCC(C)=O; -43.6; -46.4; >99
C=C(O)CCCCC: CCCCCC(C)=O; -50.6; -54.7; >99
N#CCCNC(O)C(N)=CCl: N#CCCNC(=O)C(N)CCl; -109.5; -110.3; >99
N#CCCNC(O)C(=N)CCl: N#CCCNC(=O)C(N)CCl; -96.4; -95.6; >99
N#CCCN=C(O)C(N)CCl: N#CCCNC(=O)C(N)CCl; -52.9; -54.3; >99
N#CCCNC(O)=C(N)CCl: N#CCCNC(=O)C(N)CCl; -96.8; -97.5; >99
C=C(O)N=C1Cc2ccc(S)cc2O1: CC(=O)Nc1cc2ccc(S)cc2o1; -103.8; -107.8; >99
C=C(O)Nc1cc2c(o1)CC(=S)C=C2: CC(=O)Nc1cc2ccc(S)cc2o1; -194.6; -197.4; >99
C=C(O)N=C1CC2=C(CC(=S)C=C2)O1: CC(=O)Nc1cc2ccc(S)cc2o1; -204.3; -210.2; >99
CC(O)=Nc1cc2c(o1)CC(=S)C=C2: CC(=O)Nc1cc2ccc(S)cc2o1; -123.9; -128.8; >99
CC(C)(C)c1cc(Br)oc1C(=N)O: CC(C)(C)c1cc(Br)oc1C(N)=O; -62.4; -64.9; >99
CC(C)c1cccc(NC(O)=CC#N)c1: CC(C)c1cccc(NC(=O)CC#N)c1; -62.1; -62.4; >99
CC(C)c1cccc(N=C(O)CC#N)c1: CC(C)c1cccc(NC(=O)CC#N)c1; -51.2; -52.8; >99
C=C(O)Nc1cocc1C(C)(C)C: CC(=O)Nc1cocc1C(C)(C)C; -103.8; -106.1; >99
CC(O)=Nc1cocc1C(C)(C)C: CC(=O)Nc1cocc1C(C)(C)C; -40.0; -42.9; >99
NCC=C(O)CBr: NCCC(=O)CBr; -22.5; -25.0; >99
NCCC(O)=CBr: NCCC(=O)CBr; -31.4; -35.2; >99
CSN1CC(CN)C=C1O: CSN1CC(CN)CC1=O; -98.1; -99.0; >99
C=C(O)OCBr: CC(=O)OCBr; -99.2; -103.3; >99
N=C(O)c1csc(CO)n1: NC(=O)c1csc(CO)n1; -51.8; -54.0; >99
COCC=C(O)OCC#N: COCCC(=O)OCC#N; -100.6; -101.3; >99
C1Cc2nn[nH]c2CO1: C1Cc2n[nH]nc2CO1; -20.4; -20.0; >99
C1Cc2[nH]nnc2CO1: C1Cc2n[nH]nc2CO1; -17.6; -17.4; >99